# Geometry and vibrations of C=CC/C=C/O[C@H](C#N)C=C, C9H11NO (calculated, isolated molecules, Å, at the energy minimum)

22
C=CC/C=C/O[C@H](C#N)C=C
H -0.426 3.128 -0.763
C -1.028 2.405 -0.206
C -0.256 1.135 -0.034
H -3.842 1.029 -1.763
C 0.017 0.640 1.172
C -2.340 2.231 -0.922
H 1.718 -0.633 -0.317
H -2.856 3.150 -1.180
C 3.328 -2.473 0.513
N -0.850 -2.363 -0.917
C 0.030 -1.874 -0.348
H 3.755 -1.809 -0.226
O 0.701 -0.506 1.475
H 0.038 0.620 -0.939
H 3.961 -3.254 0.905
H -1.211 2.863 0.771
C 2.070 -2.337 0.919
H -0.298 1.130 2.082
H 1.634 -2.996 1.658
C -2.893 1.064 -1.248
C 1.168 -1.268 0.383
H -2.421 0.119 -1.012

Harmonic vibrations (cm^-1): 42, 50, 81, 96, 125, 156, 178, 218, 267, 314, 332, 342, 416, 499, 555, 576, 586, 678, 690, 817, 886, 916, 933, 954, 962, 963, 1006, 1013, 1023, 1032, 1057, 1142, 1176, 1194, 1243, 1310, 1319, 1325, 1328, 1347, 1358, 1385, 1456, 1466, 1480, 1691, 1701, 1713, 2288, 3018, 3039, 3053, 3145, 3153, 3155, 3183, 3191, 3207, 3240, 3249
Zero-point energy: 468.4 kJ/mol
Entropy at 298.15 K (vibrations below 60 cm^-1 counted as 60): 454.9 J/(mol K)
Rotational constants (GHz): 2.169, 0.572, 0.488